**Computed acidities (isolated molecules, 298.15 K, ±0.5 kcal/mol)**

**C=COC(=O)CC(F)F**

ion formed: atom; deprotonation enthalpy (kcal/mol)
C=COC(=O)[CH-]C(F)F: C; 345.3

**N#CN1CCC(CN)C1**

N#CN1CCC(C[NH-])C1: N; 383.1